# Conformers, computed (isolated molecules, atoms numbered as in the SMILES, hydrogens last, ±0.004 eV)

## CC(=O)OB(O)c1noc(S[C@@](C)(CF)CC(C)(C)[C@@H](C)C#N)n1

| conformer | shape | relative energy (eV) |
| --- | --- | --- |
| 1 | C1-C2-O4-B5 -72°; C2-O4-B5-O6 -3°; O4-B5-O6-H28 175°; O4-B5-C7-N8 -35°; O9-C10-S11-C12 175°; hydrogen bond O6-H···N23 1.88 Å | 0.000 |
| 2 | C1-C2-O4-B5 -153°; C2-O4-B5-O6 -143°; O4-B5-O6-H28 -175°; O4-B5-C7-N8 20°; O9-C10-S11-C12 100°; hydrogen bond O6-H···N23 1.94 Å | 0.018 |
| 3 | C1-C2-O4-B5 148°; C2-O4-B5-O6 150°; O4-B5-O6-H28 176°; O4-B5-C7-N8 172°; O9-C10-S11-C12 -160° | 0.046 |
| 4 | C1-C2-O4-B5 151°; C2-O4-B5-O6 148°; O4-B5-O6-H28 175°; O4-B5-C7-N8 171°; O9-C10-S11-C12 -163° | 0.063 |
| 5 | C1-C2-O4-B5 151°; C2-O4-B5-O6 150°; O4-B5-O6-H28 175°; O4-B5-C7-N8 174°; O9-C10-S11-C12 -104° | 0.106 |

## C[S@@](=O)C[C@@H](F)S

| conformer | shape | relative energy (eV) |
| --- | --- | --- |
| 1 | C1-S2-C4-C5 -72°; S2-C4-C5-F6 76°; C4-C5-S7-H14 -49° | 0.000 |
| 2 | C1-S2-C4-C5 -71°; S2-C4-C5-F6 79°; C4-C5-S7-H14 167° | 0.002 |
| 3 | C1-S2-C4-C5 179°; S2-C4-C5-F6 -56°; C4-C5-S7-H14 -38° | 0.010 |
| 4 | C1-S2-C4-C5 -167°; S2-C4-C5-F6 167°; C4-C5-S7-H14 162° | 0.020 |
| 5 | C1-S2-C4-C5 -168°; S2-C4-C5-F6 171°; C4-C5-S7-H14 -48° | 0.024 |

## C[S@@](=O)C[C@H](F)S

| conformer | shape | relative energy (eV) |
| --- | --- | --- |
| 1 | C1-S2-C4-C5 -172°; S2-C4-C5-F6 -64°; C4-C5-S7-H14 -165° | 0.000 |
| 2 | C1-S2-C4-C5 -172°; S2-C4-C5-F6 -64°; C4-C5-S7-H14 48° | 0.001 |
| 3 | C1-S2-C4-C5 -61°; S2-C4-C5-F6 66°; C4-C5-S7-H14 39° | 0.029 |
| 4 | C1-S2-C4-C5 87°; S2-C4-C5-F6 -64°; C4-C5-S7-H14 46° | 0.042 |
| 5 | C1-S2-C4-C5 88°; S2-C4-C5-F6 -62°; C4-C5-S7-H14 -167° | 0.047 |

## CC(=O)N[C@@H]1C(=O)N[C@@H]1S(C)(=O)=O

| conformer | shape | relative energy (eV) |
| --- | --- | --- |
| 1 | C1-C2-N4-C5 176°; C2-N4-C5-C6 -152°; N8-C9-S10-C11 -178° | 0.000 |
| 2 | C1-C2-N4-C5 -171°; C2-N4-C5-C6 168°; N8-C9-S10-C11 163° | 0.003 |
| 3 | C1-C2-N4-C5 -174°; C2-N4-C5-C6 173°; N8-C9-S10-C11 167° | 0.007 |
| 4 | C1-C2-N4-C5 -171°; C2-N4-C5-C6 -150°; N8-C9-S10-C11 66°; hydrogen bond N4-H···O12 2.28 Å | 0.069 |
| 5 | C1-C2-N4-C5 172°; C2-N4-C5-C6 -163°; N8-C9-S10-C11 -53° | 0.186 |

## CC(=O)N[C@@H]1C(=O)N[C@H]1S(C)(=O)=O

| conformer | shape | relative energy (eV) |
| --- | --- | --- |
| 1 | C1-C2-N4-C5 173°; C2-N4-C5-C6 170°; N8-C9-S10-C11 -174° | 0.000 |
| 2 | C1-C2-N4-C5 177°; C2-N4-C5-C6 169°; N8-C9-S10-C11 -174° | 0.002 |
| 3 | C1-C2-N4-C5 -176°; C2-N4-C5-C6 46°; N8-C9-S10-C11 -62° | 0.080 |
| 4 | C1-C2-N4-C5 -177°; C2-N4-C5-C6 45°; N8-C9-S10-C11 46° | 0.095 |

## CS(=O)(=O)CSSCBr

| conformer | shape | relative energy (eV) |
| --- | --- | --- |
| 1 | C1-S2-C5-S6 -52°; S2-C5-S6-S7 -88°; C5-S6-S7-C8 89°; S6-S7-C8-Br9 58° | 0.000 |
| 2 | C1-S2-C5-S6 -60°; S2-C5-S6-S7 -92°; C5-S6-S7-C8 92°; S6-S7-C8-Br9 174° | 0.055 |
| 3 | C1-S2-C5-S6 -61°; S2-C5-S6-S7 97°; C5-S6-S7-C8 91°; S6-S7-C8-Br9 -74° | 0.069 |
| 4 | C1-S2-C5-S6 -61°; S2-C5-S6-S7 -80°; C5-S6-S7-C8 -97°; S6-S7-C8-Br9 72° | 0.078 |
| 5 | C1-S2-C5-S6 -179°; S2-C5-S6-S7 -94°; C5-S6-S7-C8 93°; S6-S7-C8-Br9 176° | 0.091 |